Electron affinities of radicals, calculated (gas phase, 298.15 K, ±0.5 kcal/mol)

radical             anion                electron affinity (kcal/mol)
[CH2]C(=O)CC(=O)CF  [CH2-]C(=O)CC(=O)CF  56.2
CC(=O)[CH]C(=O)CF   CC(=O)[CH-]C(=O)CF   70.3
CC(=O)CC(=O)[CH]F   CC(=O)CC(=O)[CH-]F   50.9
C=CCC1CC[N]1        C=CCC1CC[N-]1        18.9